Calculated enthalpies of isomers of C11H13NO4 (gas phase, 298.15 K, from a machine-learned potential, ±0.011 eV)

isomer,enthalpy above the lowest of these (eV)
O=[N+]([O-])c1ccc(C[C@H](CO)[C@H]2CO2)cc1,0.015
O=[N+]([O-])c1ccc(C[C@H](CO)[C@@H]2CO2)cc1,0.000